**Computed geometry of COCc1ccc(-c2ccc(C)cc2)[nH]1, C13H15NO (gas phase, Å, at the energy minimum)**

30
COCc1ccc(-c2ccc(C)cc2)[nH]1
N -0.1371 1.3359 -0.6752
H -2.1392 -5.1889 1.5759
C -1.3115 -2.6255 1.9214
H -0.4010 -5.4485 1.6213
H 0.3202 -1.2561 -1.2824
C 0.2724 3.5822 -1.6562
H -1.3709 -0.5947 2.5968
C -1.2078 -4.9889 1.0488
C 0.1250 2.6666 -0.4904
H -1.2507 -5.4827 0.0800
C -0.4056 -2.9858 -0.2593
C -0.2451 0.6962 0.5348
C 0.1929 2.8888 0.8649
C -0.4963 -0.7376 0.6422
C -0.0490 1.6494 1.5134
H 2.8498 4.0019 -1.8691
H 2.5807 2.3382 -1.3076
C -1.0808 -1.2642 1.7988
C 2.4925 3.0107 -2.1641
H 3.1015 2.6389 -2.9827
H 0.3983 3.8369 1.3326
H -0.2437 0.9039 -1.5749
H -1.7695 -3.0070 2.8252
H -0.6759 3.7151 -2.1769
H -0.1361 -3.6504 -1.0701
H 0.6048 4.5607 -1.2940
H -0.0402 1.4623 2.5733
C -0.9790 -3.5121 0.8953
O 1.1623 3.0775 -2.6373
C -0.1610 -1.6228 -0.3847

Rotational constants (GHz): 1.581, 0.267, 0.238